Heart of single atoms of Ca, Ca20, calculated

Start (Å):
Ca 0.00 2.64 0.02
Ca 1.17 4.90 -0.02
Ca 3.34 6.13 0.02
Ca 5.82 6.02 0.01
Ca 7.67 4.34 -0.01
Ca 8.37 1.97 0.06
Ca 7.60 -0.49 0.05
Ca 6.04 -2.47 0.08
Ca 4.02 -4.08 0.05
Ca 2.17 -5.85 0.04
Ca 0.47 -7.79 0.08
Ca -2.22 -5.83 0.01
Ca -4.12 -4.10 -0.05
Ca -5.87 -2.48 -0.02
Ca -7.56 -0.25 -0.02
Ca -8.43 2.00 -0.10
Ca -7.68 4.31 -0.04
Ca -5.82 5.89 -0.05
Ca -3.26 6.16 -0.01
Ca -1.15 4.77 0.06

Relaxed: Ca20
Energy released: 4922 kJ/mol, ±2%

Heated to 2200 K, 1.5 ps at each temperature: Ca18 and 2 Ca